Calculated proton affinities (gas phase, 298.15 K, from a machine-learned potential, ±0.5 kcal/mol):

**N#CC1CNCO1**

{"ion_formed": "N#CC1C[NH2+]CO1", "atom": "N", "proton_affinity_kcal_per_mol": 204.5}
{"ion_formed": "[NH+]#CC1CNCO1", "atom": "N", "proton_affinity_kcal_per_mol": 187.7}

**N#CC1CSC(Br)(Br)S1**

{"ion_formed": "[NH+]#CC1CSC(Br)(Br)S1", "atom": "N", "proton_affinity_kcal_per_mol": 187.0}
{"ion_formed": "N#CC1C[SH+]C(Br)(Br)S1", "atom": "S", "proton_affinity_kcal_per_mol": 181.2}
{"ion_formed": "N#CC1CSC(Br)(Br)[SH+]1", "atom": "S", "proton_affinity_kcal_per_mol": 179.3}

**N#CC1CSc2nc[nH]c21**

{"ion_formed": "N#CC1CSc2[nH+]c[nH]c21", "atom": "N", "proton_affinity_kcal_per_mol": 218.8}
{"ion_formed": "N#CC1C[SH+]c2nc[nH]c21", "atom": "S", "proton_affinity_kcal_per_mol": 192.1}
{"ion_formed": "[NH+]#CC1CSc2nc[nH]c21", "atom": "N", "proton_affinity_kcal_per_mol": 188.3}